# Calculated conformers (isolated molecules, atoms numbered as in the SMILES, hydrogens last, machine-learned potential, ±0.004 eV)

## O=C(O)CC(=O)/N=C\c1ccc([N+](=O)[O-])cc1

| conformer | shape | ΔE (eV) |
| --- | --- | --- |
| 1 | O1-C2-O3-H18 1°; O1-C2-C4-C5 12°; C2-C4-C5-O6 -129°; C4-C5-N7-C8 -112°; N7-C8-C9-C10 151° | 0.000 |
| 2 | O1-C2-O3-H18 2°; O1-C2-C4-C5 -75°; C2-C4-C5-O6 -28°; C4-C5-N7-C8 -105°; N7-C8-C9-C10 12° | 0.000 |
| 3 | O1-C2-O3-H18 -174°; O1-C2-C4-C5 153°; C2-C4-C5-O6 31°; C4-C5-N7-C8 86°; N7-C8-C9-C10 -162°; hydrogen bond O3-H···O6 1.76 Å | 0.007 |
| 4 | O1-C2-O3-H18 174°; O1-C2-C4-C5 -152°; C2-C4-C5-O6 -33°; C4-C5-N7-C8 -84°; N7-C8-C9-C10 -20°; hydrogen bond O3-H···O6 1.76 Å | 0.007 |

## O=C(O)C/C=N/C(=O)CC(=O)O

| conformer | shape | ΔE (eV) |
| --- | --- | --- |
| 1 | O1-C2-O3-H13 0°; O1-C2-C4-C5 -6°; C2-C4-C5-N6 -126°; C5-N6-C7-O8 59°; N6-C7-C9-C10 173°; hydrogen bond O12-H···O8 1.75 Å | 0.000 |
| 2 | O1-C2-O3-H13 -2°; O1-C2-C4-C5 124°; C2-C4-C5-N6 -121°; C5-N6-C7-O8 66°; N6-C7-C9-C10 69° | 0.000 |
| 3 | O1-C2-O3-H13 -178°; O1-C2-C4-C5 177°; C2-C4-C5-N6 2°; C5-N6-C7-O8 -59°; N6-C7-C9-C10 -73°; hydrogen bond O3-H···N6 1.78 Å | 0.015 |
| 4 | O1-C2-O3-H13 0°; O1-C2-C4-C5 0°; C2-C4-C5-N6 -125°; C5-N6-C7-O8 54°; N6-C7-C9-C10 179° | 0.028 |
| 5 | O1-C2-O3-H13 0°; O1-C2-C4-C5 -2°; C2-C4-C5-N6 -128°; C5-N6-C7-O8 36°; N6-C7-C9-C10 -58°; hydrogen bond O12-H···N6 1.86 Å | 0.059 |

## O=C(O)C/C=N/C(=O)CC(F)F

| conformer | shape | ΔE (eV) |
| --- | --- | --- |
| 1 | O1-C2-O3-H13 0°; O1-C2-C4-C5 2°; C2-C4-C5-N6 126°; C5-N6-C7-O8 -54°; N6-C7-C9-C10 -166° | 0.000 |
| 2 | O1-C2-O3-H13 0°; O1-C2-C4-C5 0°; C2-C4-C5-N6 -127°; C5-N6-C7-O8 54°; N6-C7-C9-C10 -167° | 0.014 |
| 3 | O1-C2-O3-H13 0°; O1-C2-C4-C5 -2°; C2-C4-C5-N6 -126°; C5-N6-C7-O8 48°; N6-C7-C9-C10 -54° | 0.035 |
| 4 | O1-C2-O3-H13 -178°; O1-C2-C4-C5 173°; C2-C4-C5-N6 8°; C5-N6-C7-O8 -37°; N6-C7-C9-C10 -164°; hydrogen bond O3-H···N6 1.78 Å | 0.064 |